# Enthalpies of isomers (calculated, gas phase, 298.15 K)

## C6H8ClNO2 (±0.02 eV)

isomer: ΔH relative to the lowest isomer listed (eV)
O=[N+]([O-])[C@@H]1CCC=C1CCl: 2.081
CC(=O)O/C=C/C=N/CCl: 0.000

## C8H9BrO (±0.009 eV)

C#CC[C@@H](/C=C/Br)OC=C: 0.060
C#CC[C@@H](/C=C\Br)OC=C: 0.000